## Deprotonation enthalpies of C1CCC2CCCCC2CNC1 (computed, gas phase, 298.15 K, ±0.5 kcal/mol)

ion formed           atom  deprotonation enthalpy (kcal/mol)
C1CCC2CCCCC2C[N-]C1  N     388.4